Computed conformers (isolated molecules, atoms numbered as in the SMILES, hydrogens last, ±0.4 kJ/mol)

F[C@H]1CCCSCC1:

conformer	shape	energy above the lowest (kJ/mol)
1	differs in other angles	0.00
2	differs in other angles	5.66
3	differs in other angles	9.62

FC(F)N1CC[C@H](F)[C@H]1/N=N/c1cccc2ncncc12:

conformer	shape	energy above the lowest (kJ/mol)
1	F1-C2-N4-C5 -170°; C7-C9-N10-N11 -124°; N10-N11-C12-C13 22°	0.00
2	F1-C2-N4-C5 -170°; C7-C9-N10-N11 -125°; N10-N11-C12-C13 -19°	0.36
3	F1-C2-N4-C5 -59°; C7-C9-N10-N11 -138°; N10-N11-C12-C13 -148°	2.97
4	F1-C2-N4-C5 -170°; C7-C9-N10-N11 -124°; N10-N11-C12-C13 -147°	4.04
5	F1-C2-N4-C5 -174°; C7-C9-N10-N11 -125°; N10-N11-C12-C13 15°	5.95

FC(F)N1CC[C@H](F)[C@@H]1/N=N/c1cccc2ncncc12:

conformer	shape	energy above the lowest (kJ/mol)
1	F1-C2-N4-C5 58°; C7-C9-N10-N11 126°; N10-N11-C12-C13 -30°	0.00
2	F1-C2-N4-C5 57°; C7-C9-N10-N11 132°; N10-N11-C12-C13 -23°	0.25
3	F1-C2-N4-C5 -74°; C7-C9-N10-N11 122°; N10-N11-C12-C13 27°	3.54
4	F1-C2-N4-C5 -172°; C7-C9-N10-N11 127°; N10-N11-C12-C13 32°	4.73
5	F1-C2-N4-C5 -171°; C7-C9-N10-N11 119°; N10-N11-C12-C13 154°	7.64

F[C@H]1CCN[C@H](/N=C/[C@H]2CSSC[C@@H]3CCNC[C@@H]32)C1:

conformer	shape	energy above the lowest (kJ/mol)
1	N5-C6-N7-C8 121°; N7-C8-C9-C10 122°; F1 on C2 axial; N7 on C6 equatorial; C13 on C14 equatorial; C9 on C19 axial	0.00
2	N5-C6-N7-C8 124°; N7-C8-C9-C10 -131°; F1 on C2 axial; N7 on C6 equatorial; C13 on C14 equatorial; C9 on C19 axial	1.64
3	N5-C6-N7-C8 7°; N7-C8-C9-C10 120°; F1 on C2 axial; N7 on C6 equatorial; C13 on C14 equatorial; C9 on C19 axial	2.77
4	N5-C6-N7-C8 9°; N7-C8-C9-C10 -130°; F1 on C2 axial; N7 on C6 equatorial; C13 on C14 equatorial; C9 on C19 axial	5.17

F[C@H]1CCN[C@H](/N=C/[C@@H]2CSSC[C@H]3CCNC[C@H]32)C1:

conformer	shape	energy above the lowest (kJ/mol)
1	N5-C6-N7-C8 122°; N7-C8-C9-C10 20°; F1 on C2 axial; N7 on C6 equatorial; C13 on C14 equatorial; C9 on C19 axial	0.00
2	N5-C6-N7-C8 130°; N7-C8-C9-C10 53°; F1 on C2 axial; N7 on C6 equatorial; C13 on C14 equatorial; C9 on C19 axial	0.04
3	N5-C6-N7-C8 108°; N7-C8-C9-C10 -107°; F1 on C2 axial; N7 on C6 equatorial; C13 on C14 equatorial; C9 on C19 axial	7.79
4	N5-C6-N7-C8 10°; N7-C8-C9-C10 -113°; F1 on C2 axial; N7 on C6 equatorial; C13 on C14 axial; C9 on C19 equatorial	8.41
5	N5-C6-N7-C8 131°; N7-C8-C9-C10 -85°; F1 on C2 axial; N7 on C6 equatorial; C13 on C14 equatorial; C9 on C19 axial	8.60

F[C@H]1CCN[C@H](/N=C\[C@H]2CSSC[C@H]3CCNC[C@H]32)C1:

conformer	shape	energy above the lowest (kJ/mol)
1	N5-C6-N7-C8 125°; N7-C8-C9-C10 157°	0.00
2	N5-C6-N7-C8 152°; N7-C8-C9-C10 138°	0.05
3	N5-C6-N7-C8 155°; N7-C8-C9-C10 108°; F1 on C2 equatorial; N7 on C6 axial; C13 on C14 axial; C9 on C19 equatorial	1.02
4	N5-C6-N7-C8 105°; N7-C8-C9-C10 -57°	17.76